# Computed isomers of C11H16F4N2OS (gas phase, 298.15 K, ±1.2 kJ/mol)

| isomer | relative enthalpy (kJ/mol) |
| --- | --- |
| CN[C@H]1N[C@H]2C[C@H](C(F)(F)F)[C@@H](O)[C@]23[C@@H](F)CS[C@H]13 | 0.0 |
| CN[C@H]1N[C@H]2C[C@H](C(F)(F)F)[C@H](O)[C@]23[C@@H](F)CS[C@H]13 | 1.7 |
| CN[C@H]1N[C@H]2C[C@@H](C(F)(F)F)[C@H](O)[C@]23[C@H](F)CS[C@H]13 | 2.2 |
| CN[C@H]1N[C@H]2C[C@H](C(F)(F)F)[C@H](O)[C@@]23[C@H]1SC[C@H]3F | 49.7 |